Geometry and vibrations (calculated, gas phase, Å, at the energy minimum):

**CO[C@@H]1C[C@@H](OC(F)(F)F)[C@@H]2C[C@H](C)CN[C@@H]21, C11H18F3NO2**

Vibrational wavenumbers, cm⁻¹: 28, 32, 65, 80, 100, 122, 155, 168, 195, 212, 257, 273, 282, 304, 330, 375, 393, 396, 438, 459, 493, 508, 563, 588, 633, 661, 678, 722, 746, 782, 836, 870, 880, 896, 916, 932, 959, 985, 1000, 1024, 1036, 1061, 1074, 1085, 1117, 1121, 1140, 1157, 1172, 1179, 1186, 1192, 1219, 1229, 1248, 1263, 1268, 1281, 1299, 1317, 1322, 1327, 1344, 1360, 1373, 1380, 1385, 1395, 1403, 1412, 1421, 1436, 1476, 1480, 1486, 1488, 1497, 1502, 1509, 1518, 1527, 2937, 2960, 2984, 3001, 3021, 3034, 3038, 3044, 3063, 3069, 3077, 3077, 3105, 3123, 3133, 3144, 3149, 3551
Zero-point energy: 8.030 eV
Entropy at 298.15 K (vibrations below 60 cm^-1 counted as 60): 532.3 J/(mol K)
Rotational constants (GHz): 0.575, 0.367, 0.257

35
C11H18F3NO2
N -0.711 1.571 0.293
H 0.636 3.138 0.795
H 0.040 -1.270 0.942
H 2.454 -0.156 1.412
H -0.104 1.002 3.784
H -2.947 -0.731 -2.740
C -0.853 -1.055 -1.037
F 1.200 -3.252 1.560
C 1.029 1.381 1.986
O -1.897 0.938 -2.086
H 2.658 1.380 0.595
H -0.107 0.140 -2.692
C -2.636 0.260 -3.079
C 0.124 1.140 -0.815
C 1.016 -3.372 0.237
F -0.236 -3.827 0.074
H -1.492 2.106 -0.060
H -0.620 2.774 1.988
C 0.353 -1.139 -0.089
C -0.690 0.285 -1.773
H -0.879 -1.913 -1.704
H -1.779 -1.030 -0.464
H -0.584 -0.006 2.430
C 0.065 2.324 1.269
H 0.920 -0.349 3.299
H 0.602 1.985 -1.331
H -3.519 0.857 -3.287
O 1.245 -2.235 -0.420
H 1.876 -0.057 -1.075
C 0.273 0.445 2.926
H 1.699 1.991 2.597
C 1.155 0.153 -0.279
H -2.050 0.150 -3.996
C 1.907 0.667 0.946
F 1.852 -4.295 -0.208

**CO[C@@H]1C[C@@H](OC(F)(F)F)[C@H]2C[C@@H](C)CN[C@@H]21, C11H18F3NO2**

Vibrational wavenumbers, cm⁻¹: 29, 43, 57, 79, 100, 113, 163, 187, 198, 201, 230, 245, 273, 302, 329, 351, 408, 419, 432, 442, 486, 509, 530, 588, 612, 634, 665, 735, 782, 803, 833, 846, 864, 895, 906, 931, 953, 962, 980, 1019, 1037, 1066, 1078, 1089, 1129, 1145, 1154, 1160, 1172, 1178, 1187, 1191, 1204, 1221, 1247, 1258, 1265, 1288, 1303, 1312, 1324, 1326, 1335, 1341, 1372, 1377, 1390, 1396, 1405, 1412, 1417, 1423, 1468, 1480, 1485, 1495, 1500, 1503, 1505, 1507, 1517, 2997, 3001, 3008, 3012, 3024, 3027, 3029, 3039, 3059, 3072, 3077, 3081, 3102, 3107, 3108, 3132, 3141, 3516
Zero-point energy: 8.017 eV
Entropy at 298.15 K (vibrations below 60 cm^-1 counted as 60): 536.3 J/(mol K)
Rotational constants (GHz): 0.546, 0.348, 0.235

35
C11H18F3NO2
H -0.016 -1.433 -0.729
H -0.074 0.279 2.525
H -2.327 -0.229 1.958
C 3.231 1.333 -1.835
C 0.228 0.387 0.358
F 1.703 -2.945 3.019
H 2.199 1.216 0.740
C 1.784 1.194 -1.389
F 1.659 -0.903 3.705
H -2.429 -1.427 -0.593
H 2.199 -0.388 0.016
H 3.800 1.946 -1.135
H 1.327 2.190 -1.352
C -0.482 -0.441 -0.714
C 1.690 0.580 0.012
N -0.407 0.101 -2.051
H -4.390 -0.271 -0.842
C -1.617 -0.809 1.369
H -0.940 0.962 -2.078
C -3.965 0.487 -0.178
C 0.991 0.357 -2.401
H -4.413 1.451 -0.401
H 3.301 1.792 -2.821
H -0.270 1.362 0.391
H 1.018 0.837 -3.380
C 0.974 -1.842 3.036
O -2.577 0.613 -0.385
H -1.720 -1.852 1.659
C -0.170 -0.336 1.633
F -0.131 -2.081 3.759
C -1.879 -0.598 -0.139
H -4.199 0.218 0.855
H 1.486 -0.614 -2.508
H 3.709 0.353 -1.885
O 0.707 -1.487 1.781

**CO[C@@H]1C[C@@H](OC)C1(NN)OCC(F)(F)F, C8H15F3N2O3**

Vibrational wavenumbers, cm⁻¹: 14, 41, 60, 76, 86, 120, 129, 138, 150, 172, 179, 204, 236, 263, 293, 309, 338, 354, 363, 368, 413, 462, 506, 541, 550, 592, 649, 659, 737, 769, 816, 857, 877, 939, 964, 992, 995, 1046, 1057, 1104, 1123, 1139, 1154, 1168, 1178, 1187, 1190, 1196, 1205, 1208, 1234, 1246, 1258, 1266, 1294, 1312, 1321, 1327, 1329, 1377, 1401, 1464, 1468, 1480, 1486, 1496, 1499, 1502, 1511, 1517, 1522, 1690, 3006, 3009, 3020, 3031, 3034, 3069, 3086, 3094, 3095, 3149, 3149, 3166, 3458, 3556, 3566
Zero-point energy: 6.798 eV
Entropy at 298.15 K (vibrations below 60 cm^-1 counted as 60): 555.3 J/(mol K)
Rotational constants (GHz): 0.630, 0.370, 0.314

31
C8H15F3N2O3
H -0.910 1.604 2.218
H -3.796 0.518 -0.129
H 2.416 -1.540 2.476
H -1.680 -0.585 0.221
C 0.289 -0.407 -2.039
N 0.764 1.676 -0.044
F 0.102 -2.728 -2.414
O -1.927 1.404 -0.277
F 0.312 -1.435 -4.127
H 0.259 2.145 -0.782
C 1.695 -2.008 1.799
C -0.960 0.556 1.934
N 2.159 1.746 -0.308
H -3.404 1.691 1.149
H -3.747 2.258 -0.499
C -1.250 0.402 0.425
C -3.292 1.465 0.087
H 2.636 1.882 0.573
H -1.572 -0.016 2.625
C 0.263 0.355 0.182
H 0.746 0.472 -2.502
H 2.057 -1.934 0.775
H 1.286 0.456 2.170
H -0.798 -0.307 -2.084
O 0.421 -1.405 1.943
C 0.683 -1.613 -2.854
O 0.745 -0.618 -0.728
H 1.580 -3.054 2.069
H 2.480 0.865 -0.697
C 0.441 -0.033 1.678
F 2.002 -1.811 -2.840

**CO[C@H]1C[C@@H](OC)[C@]1(NN)OCC(F)(F)F, C8H15F3N2O3**

Vibrational wavenumbers, cm⁻¹: 12, 39, 60, 72, 96, 109, 135, 151, 170, 177, 198, 233, 246, 270, 281, 312, 323, 367, 374, 383, 414, 501, 513, 536, 544, 574, 627, 657, 669, 701, 821, 872, 884, 922, 965, 994, 1002, 1042, 1068, 1092, 1118, 1136, 1154, 1162, 1182, 1187, 1194, 1198, 1199, 1208, 1223, 1250, 1256, 1264, 1275, 1306, 1315, 1326, 1333, 1385, 1424, 1449, 1479, 1483, 1496, 1500, 1502, 1505, 1512, 1520, 1524, 1685, 3009, 3012, 3020, 3032, 3034, 3076, 3082, 3084, 3101, 3145, 3147, 3158, 3496, 3585, 3593
Zero-point energy: 6.802 eV
Entropy at 298.15 K (vibrations below 60 cm^-1 counted as 60): 551.4 J/(mol K)
Rotational constants (GHz): 0.652, 0.375, 0.291

31
C8H15F3N2O3
H -1.765 0.164 -1.434
H -0.730 -2.680 -0.994
H 1.648 1.087 1.176
N -0.597 -0.761 2.229
H -1.550 -0.915 1.928
H -3.834 0.431 -0.513
F 0.481 3.844 -0.135
F 0.207 3.127 1.875
O -2.530 -1.095 0.003
H -1.021 -1.931 -2.587
H -4.179 -0.458 0.988
C 1.228 1.656 0.345
C 2.901 -1.205 -0.894
F 2.186 3.613 1.165
C -0.724 -1.749 -1.559
H 0.593 -1.814 1.003
C -3.392 -0.030 0.372
C -0.104 -0.264 -0.114
O -0.017 1.149 -0.052
N 0.285 -0.862 1.120
H 3.665 -1.972 -0.813
C -1.455 -0.657 -0.780
O 1.661 -1.871 -1.034
H -0.521 0.177 2.598
H 0.847 -0.296 -2.093
H 3.107 -0.583 -1.769
C 1.013 3.072 0.812
H 1.943 1.680 -0.482
H 2.920 -0.586 0.004
C 0.593 -1.011 -1.302
H -2.859 0.738 0.938

**CO[C@@H]1C[C@@H](OCC(C)C)CC[C@@H]2CC[C@@H]21, C14H26O2**

Vibrational wavenumbers, cm⁻¹: 24, 39, 53, 92, 104, 124, 136, 152, 182, 210, 219, 226, 240, 252, 264, 305, 322, 356, 364, 412, 415, 421, 464, 492, 533, 602, 673, 713, 743, 759, 845, 852, 868, 898, 922, 930, 934, 946, 965, 969, 991, 993, 1016, 1040, 1047, 1056, 1072, 1113, 1120, 1140, 1145, 1154, 1174, 1184, 1189, 1193, 1205, 1213, 1223, 1233, 1240, 1267, 1269, 1272, 1284, 1291, 1305, 1320, 1333, 1347, 1351, 1360, 1380, 1387, 1393, 1403, 1406, 1412, 1415, 1420, 1443, 1474, 1478, 1486, 1494, 1495, 1496, 1497, 1500, 1508, 1510, 1518, 1520, 1523, 2950, 2957, 2986, 2995, 3009, 3025, 3027, 3028, 3030, 3032, 3039, 3040, 3053, 3057, 3064, 3070, 3077, 3079, 3085, 3097, 3102, 3113, 3114, 3131, 3132, 3132
Zero-point energy: 10.461 eV
Entropy at 298.15 K (vibrations below 60 cm^-1 counted as 60): 551.4 J/(mol K)
Rotational constants (GHz): 1.112, 0.246, 0.226

42
C14H26O2
H 1.257 1.271 2.695
H -0.878 0.360 3.305
C 0.415 -1.596 -2.080
O 0.573 2.320 1.074
C -0.855 1.223 2.637
C -1.183 2.573 3.320
H -1.934 -0.649 -0.986
C -1.536 -0.302 -0.031
H -1.639 2.437 4.299
O 0.442 -1.542 -0.671
H -1.550 1.839 -0.233
H 1.793 -0.233 0.956
H 2.300 -3.261 -0.972
H 0.992 -4.063 -4.406
H 1.105 -0.846 -2.494
C 0.830 -2.980 -2.538
H -0.270 -2.830 -4.409
C -2.143 1.387 1.775
H -0.354 3.274 3.404
C -0.016 -0.301 -0.140
H 2.224 1.777 -0.075
H -2.942 0.811 2.249
C 0.729 -0.129 1.175
H -3.192 3.241 2.530
H 1.865 3.507 0.081
C 0.479 1.182 1.922
H -1.837 -1.039 0.720
H 2.957 -2.622 -2.481
C 2.233 -3.320 -2.056
C 0.735 -3.063 -4.056
H -0.588 -1.367 -2.460
H -1.810 3.521 1.447
H 0.280 0.506 -0.822
H 0.125 -3.691 -2.099
H 2.587 2.624 1.444
C 1.881 2.558 0.610
H -3.147 1.130 -0.085
H 2.516 -4.326 -2.369
C -2.220 2.867 2.214
H 0.469 -0.960 1.835
C -2.123 1.072 0.292
H 1.429 -2.361 -4.522

**CO[C@@H]1C[C@H]([C@@H](O)c2nnc[nH]2)[C@@H](OCOC2CCCCC2)C1, C16H27N3O4**

Vibrational wavenumbers, cm⁻¹: 12, 27, 32, 36, 50, 51, 84, 92, 111, 126, 150, 178, 203, 204, 228, 231, 246, 264, 292, 310, 337, 352, 359, 386, 429, 438, 454, 476, 485, 495, 529, 541, 591, 648, 668, 678, 682, 689, 727, 800, 803, 810, 828, 836, 844, 860, 903, 910, 936, 940, 951, 964, 972, 979, 1010, 1016, 1027, 1036, 1048, 1054, 1076, 1088, 1092, 1098, 1100, 1105, 1124, 1135, 1150, 1160, 1172, 1188, 1189, 1193, 1205, 1218, 1223, 1232, 1244, 1272, 1285, 1291, 1295, 1298, 1306, 1318, 1325, 1333, 1341, 1342, 1360, 1367, 1372, 1382, 1387, 1388, 1390, 1400, 1403, 1414, 1433, 1445, 1454, 1479, 1483, 1486, 1490, 1493, 1495, 1496, 1500, 1502, 1514, 1519, 1528, 1536, 1595, 2998, 3006, 3016, 3019, 3023, 3026, 3027, 3028, 3030, 3040, 3045, 3050, 3056, 3058, 3065, 3080, 3081, 3084, 3086, 3090, 3099, 3124, 3128, 3138, 3279, 3651, 3667
Zero-point energy: 11.910 eV
Entropy at 298.15 K (vibrations below 60 cm^-1 counted as 60): 648.9 J/(mol K)
Rotational constants (GHz): 0.344, 0.149, 0.127

50
C16H27N3O4
H -3.539 1.428 -2.408
H -5.001 0.517 -1.977
O 0.667 1.818 -0.013
C -1.267 0.000 1.142
H -1.974 1.818 -0.890
H 2.090 -3.358 1.159
H 4.195 -4.281 0.256
C 2.260 -1.428 0.221
H 3.150 -1.784 -2.369
C 2.356 -2.467 -2.051
H 1.058 0.986 0.295
H 0.094 -2.163 1.263
N -1.112 5.769 0.889
H -3.840 -0.158 -3.143
H 2.196 -4.435 -1.202
N -1.278 4.489 1.395
C 3.767 -3.379 -0.183
C -2.695 -0.512 1.078
H 0.396 2.149 1.998
H -4.384 0.601 0.248
C 2.985 -3.718 -1.448
H 4.605 -2.725 -0.443
C -0.126 5.717 0.036
O 1.500 -0.654 1.162
C 2.879 -2.673 0.839
O -0.502 -0.464 2.248
H 0.907 -1.754 2.806
H -3.088 2.610 0.230
O -3.236 -0.254 -1.220
H 0.248 6.545 -0.539
H -2.786 -1.557 0.786
C -3.940 0.426 -2.233
H 1.779 -2.717 -2.941
C -0.380 3.730 0.826
C 0.493 -1.353 1.882
H 1.054 -0.837 -1.455
C -0.149 2.273 1.058
H 3.450 -2.392 1.725
H -1.900 1.771 2.144
C 1.464 -1.757 -1.035
C -3.329 0.408 0.033
C -2.491 1.716 0.067
H 1.103 4.078 -0.620
H 3.637 -4.202 -2.176
C -1.460 1.506 1.179
H 0.619 -2.405 -0.787
H -3.165 -0.372 2.053
N 0.374 4.454 -0.039
H 3.071 -0.752 -0.060
H -0.756 -0.261 0.212